Binding of pairs of molecules (calculated, isolated molecules, best geometry found, against the relaxed molecules far apart, from a machine-learned potential, ±0.1 kcal/mol):

pair: binding energy (kcal/mol)
methanethiol, CS with cyclopentane, C1CCCC1: 2.4
ClC1C=C1 with formaldehyde, C=O: 4.3
N#C/C=C/C=O with tetrahydrofuran, C1CCOC1: 6.1